**Calculated electron affinities of radicals (gas phase, 298.15 K, from a machine-learned potential, ±0.6 kcal/mol)**

| radical | anion | electron affinity (kcal/mol) |
| --- | --- | --- |
| COCCC([O])[Si](C)(C)C | COCCC([O-])[Si](C)(C)C | 39.4 |
| COC(=O)[C](N)C(=O)NCC(C)=O | COC(=O)[C-](N)C(=O)NCC(C)=O | 39.4 |
| COC(=O)C(N)C(=O)N[CH]C(C)=O | COC(=O)C(N)C(=O)N[CH-]C(C)=O | 43.8 |
| COC(=O)C([NH])C(=O)NCC(C)=O | COC(=O)C([NH-])C(=O)NCC(C)=O | 50.1 |
| [CH2]C(=O)CNC(=O)C(N)C(=O)OC | [CH2-]C(=O)CNC(=O)C(N)C(=O)OC | 55.4 |
| C1=N[N]C(Oc2ccccc2)=C1 | c1ccc(Oc2ccn[n-]2)cc1 | 67.6 |
| COC(=O)C(N)C(=O)[N]CC(C)=O | COC(=O)C(N)C(=O)[N-]CC(C)=O | 82.3 |